Computed effects of one substituent (gas phase, 298.15 K, ±3 kJ/mol)

Bond dissociation enthalpy:

| substituent | molecule | product | bond dissociation enthalpy (kJ/mol) |
| --- | --- | --- | --- |
| amino | NC(=O)CNS(=O)(=O)c1cccc(N)c1 | NC(=O)CN[S](=O)=O + Nc1c[c]ccc1 | 359.8 |
| trifluoromethyl | NC(=O)CNS(=O)(=O)c1cccc(C(F)(F)F)c1 | NC(=O)CN[S](=O)=O + FC(F)(F)c1c[c]ccc1 | 358.4 |
| methylthio | CSc1cccc(S(=O)(=O)NCC(N)=O)c1 | CSc1c[c]ccc1 + NC(=O)CN[S](=O)=O | 361.4 |
| methoxycarbonyl | COC(=O)c1cccc(S(=O)(=O)NCC(N)=O)c1 | COC(=O)c1c[c]ccc1 + NC(=O)CN[S](=O)=O | 360.7 |
| ethynyl | C#Cc1cccc(S(=O)(=O)NCC(N)=O)c1 | C#Cc1c[c]ccc1 + NC(=O)CN[S](=O)=O | 358.1 |

| substituent | molecule | product | bond dissociation enthalpy (kJ/mol) |
| --- | --- | --- | --- |
| chloromethyl | N#Cc1ccc(CSCCCl)cc1 | [CH2]c1ccc(C#N)cc1 + [S]CCCl | 257.5 |
| bromo | N#Cc1ccc(CSCBr)cc1 | [CH2]c1ccc(C#N)cc1 + [S]CBr | 268.5 |
| H | CSCc1ccc(C#N)cc1 | C[S] + [CH2]c1ccc(C#N)cc1 | 254.2 |
| formyl | N#Cc1ccc(CSCC=O)cc1 | [CH2]c1ccc(C#N)cc1 + O=CC[S] | 267.2 |
| 4-methylphenyl | Cc1ccc(CSCc2ccc(C#N)cc2)cc1 | Cc1ccc(C[S])cc1 + [CH2]c1ccc(C#N)cc1 | 270.0 |

Hydration of the carbonyl group with O:

| substituent | molecule | product | reaction enthalpy (kJ/mol) |
| --- | --- | --- | --- |
| methylthio | CSCC(=O)COP(=O)(O)O | CSCC(O)(O)COP(=O)(O)O | -38.6 |
| H | CC(=O)COP(=O)(O)O | CC(O)(O)COP(=O)(O)O | -34.2 |
| methoxy | COCC(=O)COP(=O)(O)O | COCC(O)(O)COP(=O)(O)O | -36.8 |
| methoxycarbonyl | COC(=O)CC(=O)COP(=O)(O)O | COC(=O)CC(O)(O)COP(=O)(O)O | -42.1 |
| ethyl | CCCC(=O)COP(=O)(O)O | CCCC(O)(O)COP(=O)(O)O | -26.8 |